# Calculated reaction energies (gas phase, 298.15 K, ±0.8 kcal/mol)

| reaction | type | heat of reaction (kcal/mol) | ΔG (kcal/mol) | log10 K |
| --- | --- | --- | --- | --- |
| CC1CN(C=O)CCO1 + fluoroform (FC(F)F) -> O=CN1CCOC(C(F)(F)F)C1 + methane (C) | reverse of the exchange of groups with methane | -3.1 | -1.3 | 0.9 |
| O=C(O)N1CCOC(C(F)(F)F)C1 + water (O) -> O=CN1CCOC(C(F)(F)F)C1 + hydrogen peroxide (OO) | reverse of the oxidation of the C(=O)-H group with hydrogen peroxide | 82.4 | 81.1 | -59.4 |
| O=CN1CC(Cl)OC(C(F)(F)F)C1 + hydrogen chloride (Cl) -> O=CN1CCOC(C(F)(F)F)C1 + chlorine (ClCl) | reverse of the chlorination of a saturated carbon | 29.1 | 28.6 | -21.0 |
| O=CN1CC(C(F)(F)F)OCC1Cl + hydrogen chloride (Cl) -> O=CN1CCOC(C(F)(F)F)C1 + chlorine (ClCl) | reverse of the chlorination of a saturated carbon | 29.6 | 29.0 | -21.2 |